Enthalpies of isomers (calculated, isolated molecules, 298.15 K)

C8H15NO3S (±0.01 eV)

isomer: relative enthalpy (eV)
- C=C[C@H](O/C=C/N(C)C)S(C)(=O)=O: 0.000
- C=C[C@H](O/C=C\N(C)C)S(C)(=O)=O: 0.027

C8H15N3 (±0.009 eV)

- C#C[C@H]1CN[C@H](NN)[C@H](C)C1: 0.060
- C#C[C@H]1CN[C@@H](NN)[C@@H](C)C1: 0.040
- C#C[C@H]1CN[C@H](NN)[C@@H](C)C1: 0.000
- C#C[C@H]1CN[C@@H](NN)[C@H](C)C1: 0.021

C12H11N3O2 (±0.03 eV)

- Nc1ccc(-c2ccnc(CC(=O)O)n2)cc1: 0.032
- O=[N+]([O-])c1ccc(-c2cc(C3CC3)n[nH]2)cc1: 4.745
- CC(=O)N[C@H]1C(=O)N[C@H]1c1ccc(C#N)cc1: 0.889
- N#CC[C@H]1C(=O)NC(=O)[C@@H]1c1ccc(N)cc1: 0.000
- Nc1ccc(N(C(=O)O)c2ccncc2)cc1: 0.338
- N#Cc1ccc([C@H]2C(=O)NC(=O)[C@@H]2CN)cc1: 0.138

C15H26O (±0.011 eV)

- C1CCO[C@H]2C[C@H]3CCC[C@H]3CC[C@@H]2CC1: 0.000
- C1CCO[C@H]2C[C@H]3CCC[C@H]3CC[C@H]2CC1: 0.086
- C1CCO[C@H]2C[C@H]3CCC[C@@H]3CC[C@H]2CC1: 0.067
- C1CCO[C@H]2C[C@@H]3CCC[C@H]3CC[C@H]2CC1: 0.084